Calculated forces (kcal/mol/Å, ±0.2) and positions (Å), distorted molecules. Atoms in the order of the SMILES, hydrogens last

## Fc1ccc(C[SiH2]C2CC2)cc1

Energy above the relaxed shape: 42.6 kcal/mol

atom  Fx (kcal/mol/Å)  Fy (kcal/mol/Å)  Fz (kcal/mol/Å)  x (Å)   y (Å)   z (Å)
F1    -6.4             -32.5            18.3             -0.332  1.718   -4.050
C2    24.5             215.5            -25.8            -0.647  0.994   -2.875
C3    -3.7             -111.3           0.9              -0.915  -0.249  -2.897
C4    -74.1            -72.7            66.0             -1.144  -0.813  -1.660
C5    72.2             3.3              -81.9            -1.452  -0.104  -0.433
C6    4.9              -30.5            -42.6            -1.679  -0.764  0.873
Si7   -9.9             -36.5            10.8             -0.107  -1.325  1.702
C8    53.3             -4.4             -17.2            1.044   0.054   2.002
C9    -28.3            -9.7             -57.5            2.575   -0.329  2.055
C10   -35.8            -92.8            5.5              2.031   0.485   0.856
C11   -25.1            55.1             36.4             -1.064  1.243   -0.561
C12   -11.2            -129.7           35.8             -0.763  1.898   -1.789
H13   -0.7             -8.6             -3.1             -0.838  -0.803  -3.809
H14   20.3             39.1             -12.7            -1.452  -1.925  -1.573
H15   -29.2            38.6             45.8             -2.138  -0.038  1.428
H16   4.7              -3.9             6.5              -2.411  -1.562  0.718
H17   10.6             11.7             -20.4            -0.556  -2.019  3.020
H18   -5.2             16.2             12.7             0.538   -2.385  0.797
H19   -1.4             2.3              4.7              0.773   0.855   2.666
H20   -13.9            40.0             18.5             2.901   -1.390  1.771
H21   11.0             2.0              18.3             3.194   0.251   2.685
H22   9.7              21.2             29.3             1.861   -0.095  -0.106
H23   13.6             44.2             -1.4             2.174   1.498   0.743
H24   6.0              -18.5            -39.0            -1.155  1.874   0.404
H25   14.0             62.0             -7.7             -0.532  2.881   -1.841

## C#CC/C=N\C(=O)Cc1ccc(C(F)(F)F)cc1

Energy above the relaxed shape: 24.5 kcal/mol

atom  Fx (kcal/mol/Å)  Fy (kcal/mol/Å)  Fz (kcal/mol/Å)  x (Å)   y (Å)   z (Å)
C1    139.7            156.9            316.5            0.174   1.229   -2.634
C2    -76.2            -83.7            -173.0           0.672   1.766   -1.522
C3    -0.3             -1.0             -0.7             1.181   2.338   -0.277
C4    -2.3             1.4              1.1              0.040   2.805   0.592
N5    0.8              0.0              -0.6             -0.215  2.438   1.779
C6    -1.3             -1.3             -0.1             0.604   1.522   2.456
O7    1.1              0.6              0.2              1.707   1.800   2.861
C8    -0.5             0.7              0.0              -0.064  0.180   2.695
C9    0.7              -0.3             -0.4             -0.232  -0.561  1.393
C10   -0.2             0.5              0.5              0.860   -1.211  0.819
C11   -0.1             -0.3             -0.1             0.734   -1.875  -0.395
C12   -0.6             -0.1             0.0              -0.495  -1.892  -1.040
C13   -0.1             0.3              -0.3             -0.663  -2.586  -2.358
F14   0.2              0.1              0.1              -1.727  -3.398  -2.359
F15   0.0              -0.3             0.2              -0.856  -1.708  -3.359
F16   0.0              0.0              0.0              0.401   -3.321  -2.686
C17   0.7              -0.3             0.1              -1.593  -1.244  -0.483
C18   0.0              -0.2             -0.2             -1.457  -0.579  0.727
H19   -62.4            -72.6            -142.7           -0.167  0.834   -3.410
H20   0.4              0.6              -0.5             1.808   3.203   -0.503
H21   0.2              -0.6             -0.1             1.801   1.616   0.251
H22   0.3              -0.5             -0.1             -0.631  3.532   0.140
H23   0.1              0.0              0.1              0.567   -0.377  3.383
H24   0.3              -0.2             -0.1             -1.036  0.355   3.155
H25   -0.2             -0.1             0.0              1.815   -1.201  1.329
H26   0.0              0.0              -0.1             1.582   -2.380  -0.832
H27   -0.2             0.1              -0.1             -2.547  -1.263  -0.990
H28   -0.1             0.2              0.2              -2.308  -0.073  1.161

## C=CC/C=C\OCc1ccc(C)cc1

Energy above the relaxed shape: 18.2 kcal/mol

atom  Fx (kcal/mol/Å)  Fy (kcal/mol/Å)  Fz (kcal/mol/Å)  x (Å)   y (Å)   z (Å)
C1    1.3              49.2             -74.6            -0.172  4.209   -2.263
C2    11.0             -56.5            16.4             -0.061  3.255   -1.401
C3    -9.1             23.7             50.0             -0.489  3.313   -0.005
C4    110.1            8.7              37.9             -1.612  2.344   0.328
C5    23.0             -33.7            47.4             -1.478  1.349   1.176
O6    -15.7            34.5             -29.4            -0.374  1.149   2.036
C7    -5.8             -14.9            -32.9            -0.195  -0.154  2.521
C8    -34.2            -2.6             49.3             0.172   -1.137  1.386
C9    0.8              -14.2            -5.8             1.063   -0.757  0.428
C10   35.0             -23.8            -63.2            1.402   -1.671  -0.536
C11   -18.0            38.3             44.9             0.869   -2.979  -0.607
C12   10.2             -8.1             -48.8            1.214   -3.935  -1.653
C13   19.0             -9.8             -34.1            -0.065  -3.312  0.408
C14   14.0             33.6             6.1              -0.423  -2.425  1.377
H15   -11.5            7.6              40.7             0.151   4.070   -3.352
H16   5.2              -10.6            -6.5             -0.592  5.183   -1.971
H17   -0.1             2.6              -2.8             0.347   2.290   -1.699
H18   -16.0            2.2              -12.2            0.373   3.113   0.682
H19   7.8              -20.0            -4.3             -0.840  4.359   0.229
H20   -92.5            6.5              -57.4            -2.436  2.376   -0.202
H21   -8.3             -0.5             -5.1             -2.238  0.609   1.376
H22   8.0              -3.3             8.5              0.593   -0.060  3.243
H23   -5.9             -5.1             7.4              -1.106  -0.492  2.999
H24   6.5              18.4             1.7              1.495   0.209   0.427
H25   -26.2            -7.5             30.5             2.154   -1.389  -1.356
H26   -5.2             -0.7             3.7              2.232   -3.762  -2.029
H27   -3.3             -3.2             3.2              1.174   -4.966  -1.322
H28   9.2              -1.5             21.6             0.562   -3.846  -2.568
H29   -6.3             -9.9             3.3              -0.493  -4.292  0.364
H30   -3.2             0.6              4.2              -1.135  -2.701  2.134

## NC(=O)[C@@H](O)CC(=O)Cc1cccs1

Energy above the relaxed shape: 5.0 kcal/mol

atom  Fx (kcal/mol/Å)  Fy (kcal/mol/Å)  Fz (kcal/mol/Å)  x (Å)   y (Å)   z (Å)
N1    -16.3            -23.2            13.0             2.820   -3.007  -0.471
C2    -4.0             -4.4             8.0              2.051   -1.957  -0.810
O3    -2.2             12.3             -6.8             2.507   -0.905  -1.208
C4    8.9              15.2             -41.7            0.527   -2.210  -0.660
O5    1.5              -3.9             32.7             0.226   -3.136  0.313
C6    -3.3             19.7             11.2             -0.177  -0.873  -0.476
C7    13.1             -34.2            41.7             0.371   -0.163  0.750
O8    -8.0             25.8             -32.5            0.638   -0.846  1.762
C9    -10.6            -6.6             -45.3            0.605   1.325   0.741
C10   8.7              -1.1             -3.7             -0.670  2.029   0.343
C11   21.3             -4.2             13.9             -1.822  2.138   1.072
C12   -15.6            6.9              -28.9            -2.803  2.883   0.423
C13   -6.0             1.2              16.0             -2.431  3.275   -0.850
S14   5.4              -2.8             1.4              -0.840  2.791   -1.188
H15   -4.1             -2.7             2.8              3.820   -2.898  -0.501
H16   17.5             16.1             -12.9            2.349   -3.774  0.032
H17   2.4              2.1              14.9             0.215   -2.620  -1.648
H18   -5.7             -10.6            -15.0            0.382   -2.652  1.162
H19   3.9              -2.5             -4.2             -1.245  -1.028  -0.279
H20   0.4              -8.0             -1.8             -0.081  -0.199  -1.329
H21   -5.7             -0.2             8.9              1.371   1.490   -0.043
H22   8.6              3.6              24.5             0.969   1.678   1.666
H23   -3.9             -0.8             -0.8             -1.884  1.752   2.079
H24   -6.6             3.7              4.3              -3.782  3.063   0.814
H25   0.1              -1.6             0.6              -2.996  3.857   -1.560